Conformers (computed, isolated molecules, atoms numbered as in the SMILES, hydrogens last, from a machine-learned potential, ±0.4 kJ/mol)

OCCC(=S)CBr

| conformer | shape | ΔE (kJ/mol) |
| --- | --- | --- |
| 1 | H8-O1-C2-C3 177°; O1-C2-C3-C4 -61°; C2-C3-C4-S5 -81°; C3-C4-C6-Br7 70° | 0.00 |
| 2 | H8-O1-C2-C3 59°; O1-C2-C3-C4 51°; C2-C3-C4-S5 -131°; C3-C4-C6-Br7 57° | 1.93 |
| 3 | H8-O1-C2-C3 75°; O1-C2-C3-C4 66°; C2-C3-C4-S5 92°; C3-C4-C6-Br7 -65° | 3.09 |
| 4 | H8-O1-C2-C3 72°; O1-C2-C3-C4 177°; C2-C3-C4-S5 -64°; C3-C4-C6-Br7 -62° | 6.67 |
| 5 | H8-O1-C2-C3 -70°; O1-C2-C3-C4 -175°; C2-C3-C4-S5 -83°; C3-C4-C6-Br7 72° | 7.75 |

O=C1O[C@@H]([N+](=O)[O-])C[C@H]1[N+](=O)[O-]

| conformer | shape | ΔE (kJ/mol) |
| --- | --- | --- |
| 1 | O3-C4-N5-O6 -174°; C8-C9-N10-O11 29° | 0.00 |
| 2 | O3-C4-N5-O6 35°; C8-C9-N10-O11 39° | 5.94 |

N#CNCc1c(C(=O)Oc2ncncn2)ncn1/C=N\O

| conformer | shape | ΔE (kJ/mol) |
| --- | --- | --- |
| 1 | C2-N3-C4-C5 66°; N3-C4-C5-C6 77°; C5-C6-C7-O8 -15°; C6-C7-O9-C10 -46°; C7-O9-C10-N11 153° | 0.00 |
| 2 | C2-N3-C4-C5 66°; N3-C4-C5-C6 75°; C5-C6-C7-O8 -10°; C6-C7-O9-C10 169°; C7-O9-C10-N11 117°; hydrogen bond N3-H···O8 2.29 Å | 1.69 |
| 3 | C2-N3-C4-C5 63°; N3-C4-C5-C6 72°; C5-C6-C7-O8 1°; C6-C7-O9-C10 61°; C7-O9-C10-N11 23° | 2.95 |
| 4 | C2-N3-C4-C5 161°; N3-C4-C5-C6 83°; C5-C6-C7-O8 -16°; C6-C7-O9-C10 -45°; C7-O9-C10-N11 153° | 9.02 |
| 5 | C2-N3-C4-C5 160°; N3-C4-C5-C6 77°; C5-C6-C7-O8 -11°; C6-C7-O9-C10 168°; C7-O9-C10-N11 122°; hydrogen bond N3-H···O8 2.29 Å | 10.32 |

C=CCCCCSC

| conformer | shape | ΔE (kJ/mol) |
| --- | --- | --- |
| 1 | C1-C2-C3-C4 122°; C2-C3-C4-C5 -58°; C3-C4-C5-C6 -58°; C4-C5-C6-S7 -55°; C5-C6-S7-C8 -63° | 0.00 |
| 2 | C1-C2-C3-C4 -121°; C2-C3-C4-C5 67°; C3-C4-C5-C6 -177°; C4-C5-C6-S7 62°; C5-C6-S7-C8 64° | 0.28 |
| 3 | C1-C2-C3-C4 117°; C2-C3-C4-C5 179°; C3-C4-C5-C6 179°; C4-C5-C6-S7 -178°; C5-C6-S7-C8 -71° | 1.27 |
| 4 | C1-C2-C3-C4 121°; C2-C3-C4-C5 -58°; C3-C4-C5-C6 -62°; C4-C5-C6-S7 -176°; C5-C6-S7-C8 -69° | 1.31 |
| 5 | C1-C2-C3-C4 118°; C2-C3-C4-C5 179°; C3-C4-C5-C6 176°; C4-C5-C6-S7 63°; C5-C6-S7-C8 67° | 1.49 |

CN(C)c1cccc(C(=O)OCC(N)=O)c1

| conformer | shape | ΔE (kJ/mol) |
| --- | --- | --- |
| 1 | C1-N2-C4-C5 165°; C7-C8-C9-O10 -173°; C8-C9-O11-C12 -179°; C9-O11-C12-C13 -165°; O11-C12-C13-N14 11° | 0.00 |
| 2 | C1-N2-C4-C5 -19°; C7-C8-C9-O10 177°; C8-C9-O11-C12 -178°; C9-O11-C12-C13 90°; O11-C12-C13-N14 6° | 0.21 |
| 3 | C1-N2-C4-C5 165°; C7-C8-C9-O10 3°; C8-C9-O11-C12 176°; C9-O11-C12-C13 88°; O11-C12-C13-N14 -61°; hydrogen bond N14-H···O10 2.05 Å | 0.29 |
| 4 | C1-N2-C4-C5 17°; C7-C8-C9-O10 -4°; C8-C9-O11-C12 -180°; C9-O11-C12-C13 88°; O11-C12-C13-N14 7° | 1.98 |
| 5 | C1-N2-C4-C5 -164°; C7-C8-C9-O10 -5°; C8-C9-O11-C12 179°; C9-O11-C12-C13 174°; O11-C12-C13-N14 -8° | 2.44 |

C1CS[C@@H]2OCC[C@@H]3OCC[C@]32C1

| conformer | shape | ΔE (kJ/mol) |
| --- | --- | --- |
| 1 | O5 on C4 axial; C11 on C12 axial; C8 on C12 equatorial; S3 on C4 equatorial; O9 on C8 equatorial; C11 on C12 equatorial; C13 on C12 axial | 0.00 |
| 2 | differs in other angles | 19.03 |